# Reaction enthalpies from bond strengths (calculated, gas phase, 298.15 K, bond dissociation enthalpies in kcal/mol, machine-learned potential, ±0.5 kcal/mol)

CCCc1nnns1 + OO (hydrogen peroxide) → OCCCc1nnns1 + O (water); broken C-H in CCCc1nnns1 101.7, O-O in OO (hydrogen peroxide) 50.1; formed C-O in OCCCc1nnns1 95.4, H-O in O (water) 118.6; ΔH 151.8 - 214.0 = -62.2 kcal/mol